Electron affinities of radicals, computed (gas phase, 298.15 K, machine-learned potential, ±0.4 kcal/mol):

| radical | anion | electron affinity (kcal/mol) |
| --- | --- | --- |
| O=C([CH]O)OCS | O=C([CH-]O)OCS | 35.3 |
| O=C([CH]O)OCF | O=C([CH-]O)OCF | 36.8 |
| [O]OCC(=O)OCCl | O=C(CO[O-])OCCl | 49.4 |
| [O]CCOC(=O)COC(F)(F)F | O=C(COC(F)(F)F)OCC[O-] | 54.7 |
| [O]CC(=O)OCS | O=C(C[O-])OCS | 57.2 |
| O=C([CH]OC(F)(F)F)OCCO | O=C([CH-]OC(F)(F)F)OCCO | 58.4 |
| [O]CC(=O)OCF | O=C(C[O-])OCF | 61.5 |
| O=C(CO)OC[S] | O=C(CO)OC[S-] | 61.7 |
| [O]S(=O)(=O)OCC(=O)OCCc1ccccc1 | O=C(COS(=O)(=O)[O-])OCCc1ccccc1 | 118.3 |
| [O]S(=O)(=O)OCC(=O)OCF | O=C(COS(=O)(=O)[O-])OCF | 120.2 |